**Computed bond lengths and angles of CC[C@@H]1[C@@H](OC)[C@@H](OCc2ncccn2)C[C@H]1F (isolated molecules, atoms numbered as in the SMILES, hydrogens last)**

| bond | length (Å) |
| --- | --- |
| C1-C2 | 1.523 |
| C2-C3 | 1.518 |
| C3-C4 | 1.522 |
| C4-O5 | 1.399 |
| O5-C6 | 1.409 |
| C4-C7 | 1.535 |
| C7-O8 | 1.418 |
| O8-C9 | 1.414 |
| C9-C10 | 1.507 |
| C10:N11 | 1.337 |
| N11:C12 | 1.335 |
| C12:C13 | 1.385 |
| C13:C14 | 1.388 |
| C14:N15 | 1.332 |
| C7-C16 | 1.533 |
| C16-C17 | 1.536 |
| C17-F18 | 1.393 |
| C17-C3 | 1.527 |
| N15:C10 | 1.337 |

| angle | value (degrees) |
| --- | --- |
| C1-C2-C3 | 112.9 |
| C2-C3-C4 | 114.3 |
| C2-C3-C17 | 115.2 |
| C4-C3-C17 | 103.0 |
| C3-C4-O5 | 110.2 |
| C3-C4-C7 | 103.6 |
| O5-C4-C7 | 116.6 |
| C4-O5-C6 | 112.8 |
| C4-C7-O8 | 107.6 |
| C4-C7-C16 | 101.5 |
| O8-C7-C16 | 112.5 |
| C7-O8-C9 | 114.0 |
| O8-C9-C10 | 112.4 |
| C9-C10-N11 | 117.0 |